## Bond strengths of CC(=S)C1CO1 (computed, gas phase, 298.15 K, some bonds left out, machine-learned potential, ±0.018 eV)

bond: radicals formed | bond dissociation enthalpy (eV)
C-C: [CH3] + S=[C]C1CO1 | 3.759
C-C: C[C]=S + [CH]1CO1 | 3.935
C-H: [CH2]C(=S)C1CO1 + [H] | 3.637
C-H: CC(=S)C1[CH]O1 + [H] | 4.496